**Bond strengths (computed, isolated molecules, 298.15 K, from a machine-learned potential, ±0.5 kcal/mol)**

**C=Cc1n[nH]c(C)n1**

bond	radicals formed	bond dissociation enthalpy (kcal/mol)
C-C	[CH]=C + Cc1n[c]n[nH]1	124.4
C-H	[CH]=Cc1n[nH]c(C)n1 + [H]	112.7
C-H	C=[C]c1n[nH]c(C)n1 + [H]	111.7
C-C	C=Cc1n[c][nH]n1 + [CH3]	111.7
N-H	C=CC1=N[N]C(C)=N1 + [H]	99.0
C-H	[CH2]c1nc(C=C)n[nH]1 + [H]	92.2

**C=Cc1n[nH]nc1Cl**

bond	radicals formed	bond dissociation enthalpy (kcal/mol)
C-C	[CH]=C + Clc1[c]n[nH]n1	125.8
C-H	[CH]=Cc1n[nH]nc1Cl + [H]	111.6
C-H	C=[C]c1n[nH]nc1Cl + [H]	107.7
N-H	C=CC1=N[N]N=C1Cl + [H]	101.2
C-Cl	C=Cc1[c]n[nH]n1 + [Cl]	100.2